Bond dissociation enthalpy by substituent, calculated (isolated molecules, 298.15 K, ±0.5 kcal/mol)

substituent     molecule                  product                             bond dissociation enthalpy (kcal/mol)
carboxymethyl   C#CC(O)(CCC(=O)O)OC       C#CC(O)(CCC(=O)O)O[CH2] + [H]       95.8
H               C#CC(C)(O)OC              C#CC(C)(O)O[CH2] + [H]              97.4
acetamido       C#CC(O)(CNC(C)=O)OC       C#CC(O)(CNC(C)=O)O[CH2] + [H]       98.0
methylthio      C#CC(O)(CSC)OC            C#CC(O)(CSC)O[CH2] + [H]            98.1
difluoromethyl  C#CC(O)(CC(F)F)OC         C#CC(O)(CC(F)F)O[CH2] + [H]         98.8
nitro           C#CC(O)(C[N+](=O)[O-])OC  C#CC(O)(C[N+](=O)[O-])O[CH2] + [H]  99.0